# Enthalpies of isomers, computed (gas phase, 298.15 K)

## C5H9BrN2O2 (±0.8 kJ/mol)

isomer: relative enthalpy (kJ/mol)
- N[C@@H](Br)C(=O)NC[C@@H]1CO1: 0
- N[C@@H](Br)C(=O)NC[C@H]1CO1: 5

## C10H17ClO (±2 kJ/mol)

- CC(=O)C[C@H]1CC[C@H](CCl)CC1: 0
- C=C[C@@H](Cl)OC/C=C/C(C)(C)C: 173

## C15H26N2O2 (±1.2 kJ/mol)

- CC[C@@H]1CCCCC[C@@H]2[C@@H]1[C@@H](C=O)CN[C@H]2/C=N/O: 0
- CC[C@@H]1CCCCC[C@@H]2[C@H]1[C@@H](C=O)CN[C@H]2/C=N\O: 13
- CC[C@@H]1CCCCC[C@H]2[C@@H]1[C@@H](C=O)CN[C@@H]2/C=N\O: 23
- CC[C@@H]1CCCCC[C@@H]2[C@@H]1[C@@H](C=O)CN[C@@H]2/C=N/O: 3

## C19H31NO (±1.3 kJ/mol)

- CCC[C@@H]1C[C@@H]1[C@@H](N)CCc1cc(C(C)(C)C)ccc1O: 0
- CCC[C@@H]1C[C@H]1[C@@H](N)CCc1cc(C(C)(C)C)ccc1O: 10
- CCC[C@@H]1C[C@@H]1[C@H](N)CCc1cc(C(C)(C)C)ccc1O: 3
- CCC[C@@H]1C[C@H]1[C@H](N)CCc1cc(C(C)(C)C)ccc1O: 0

## C8H12N2OS (±0.9 kJ/mol)

- CC(C)(C)O/N=C\c1ccns1: 0
- CC(C)(C)O/N=C/c1ccns1: 8

## C6H15O2P (±0.8 kJ/mol)

- CC[C@@H](O)[C@@H](O)P(C)C: 6
- CC[C@@H](O)[C@H](O)P(C)C: 0

## C6H12NP (±0.8 kJ/mol)

- CP(C)/C=C/C=C/N: 0
- CP(C)/C=C\C=C\N: 3
- CP(C)/C=C/C=C\N: 2
- CP(C)/C=C\C=C/N: 9

## C8H9N3 (±2 kJ/mol)

- CN(C)c1ncccc1C#N: 35
- C#Cc1ncc(N(C)C)cn1: 216
- CN(C)c1ccnc(C#N)c1: 45
- CC(C)c1ncc(C#N)cn1: 0
- CC(C)c1cnc(C#N)cn1: 24
- C#Cc1cnc(N(C)C)cn1: 197